Enthalpies of isomers, computed (gas phase, 298.15 K):

C10H12ClN (±0.9 kJ/mol):

isomer,ΔH relative to the lowest isomer listed (kJ/mol)
C=C[C@H]1CC[C@@H](C=C)[C@@]1(Cl)C#N,0.0
C=C[C@H]1CC[C@@H](C=C)[C@]1(Cl)C#N,1.3
C=C[C@H]1CC[C@H](C=C)C1(Cl)C#N,5.8

C8H15N (±0.8 kJ/mol):

isomer,ΔH relative to the lowest isomer listed (kJ/mol)
CN1CC[C@H]2CCC[C@H]21,0.0
CN1CC[C@H]2CCC[C@@H]21,47.6

C9H17F (±1.9 kJ/mol):

isomer,ΔH relative to the lowest isomer listed (kJ/mol)
CC(C)[C@@H]1CC[C@@H](F)CC1,0.0
CC(C)[C@H]1CCCC[C@@H]1F,0.7
CC(C)(C)[C@H]1CC[C@@H](F)C1,13.1
CC(C)(C)[C@H]1CCC[C@H]1F,19.5
CC(C)(CF)C1CCCC1,38.8
CC(C)(C)[C@H]1CC[C@@H]1CF,97.6

C5H9NO4S (±2 kJ/mol):

isomer,ΔH relative to the lowest isomer listed (kJ/mol)
CSCNC(=O)OCC(=O)O,0.0
COC(=O)CNC(=O)OCS,32.6
COC(=O)COC(=O)NCS,39.8

C9H19NS (±0.9 kJ/mol):

isomer,ΔH relative to the lowest isomer listed (kJ/mol)
CC(C)(C)[C@H]1CCC[C@@H](S)N1,0.0
CC(C)(C)[C@H]1CCC[C@H](S)N1,1.9

C18H24F2O2 (±1.3 kJ/mol):

isomer,ΔH relative to the lowest isomer listed (kJ/mol)
C[C@H]1CC[C@H](CCC(=O)O)[C@@](Cc2ccccc2)(C(F)F)C1,0.0
C[C@H]1CC[C@H](CCC(=O)O)[C@](Cc2ccccc2)(C(F)F)C1,2.8
C[C@H]1CC[C@@H](CCC(=O)O)[C@@](Cc2ccccc2)(C(F)F)C1,10.8
C[C@H]1CC[C@@H](CCC(=O)O)[C@](Cc2ccccc2)(C(F)F)C1,12.8

C17H23N3OS (±1.3 kJ/mol):

isomer,ΔH relative to the lowest isomer listed (kJ/mol)
CC[C@H]1CS[C@@H](N(N)Cc2cnc3ccccc3c2)C[C@H]1O,0.0
CC[C@H]1CS[C@H](N(N)Cc2cnc3ccccc3c2)C[C@@H]1O,2.5
CC[C@H]1CS[C@@H](N(N)Cc2cnc3ccccc3c2)C[C@@H]1O,5.1
CC[C@H]1CS[C@H](N(N)Cc2cnc3ccccc3c2)C[C@H]1O,11.0

C13H28BN2O2P (±1.2 kJ/mol):

isomer,ΔH relative to the lowest isomer listed (kJ/mol)
CP(C)[C@H]1CCNC[C@@]2(B(O)O)CCNCC[C@@H]2C1,0.0
CP(C)[C@H]1CCNC[C@]2(B(O)O)CCNCC[C@H]2C1,9.4
CP(C)[C@H]1CCNC[C@]2(B(O)O)CCNCC[C@@H]2C1,21.0
CP(C)[C@H]1CCNC[C@@]2(B(O)O)CCNCC[C@H]2C1,21.1